Conformers, computed (gas phase, atoms numbered as in the SMILES, hydrogens last, ±0.1 kcal/mol)

**C[Si](C)(C)[C@@H](Cc1nnc(NO)c(Cl)n1)CC1CC1**

conformer: shape, relative energy (kcal/mol)
1: C1-Si2-C5-C6 72°; Si2-C5-C6-C7 -57°; C5-C6-C7-N8 116°; N9-C10-N11-O12 -15°; C10-N11-O12-H33 10°; hydrogen bond O12-H···N9 1.94 Å, 0.00
2: C1-Si2-C5-C6 78°; Si2-C5-C6-C7 -61°; C5-C6-C7-N8 115°; N9-C10-N11-O12 14°; C10-N11-O12-H33 -8°; hydrogen bond O12-H···N9 1.94 Å, 0.26
3: C1-Si2-C5-C6 164°; Si2-C5-C6-C7 63°; C5-C6-C7-N8 -104°; N9-C10-N11-O12 -14°; C10-N11-O12-H33 8°; hydrogen bond O12-H···N9 1.94 Å, 0.31
4: C1-Si2-C5-C6 -169°; Si2-C5-C6-C7 -166°; C5-C6-C7-N8 -115°; N9-C10-N11-O12 14°; C10-N11-O12-H33 -9°; hydrogen bond O12-H···N9 1.94 Å, 0.40
5: C1-Si2-C5-C6 72°; Si2-C5-C6-C7 -57°; C5-C6-C7-N8 115°; N9-C10-N11-O12 121°; C10-N11-O12-H33 116°, 1.06

**C[C@@]1(COc2nnc3ccc(CO)nc3n2)CCC[C@@H]1S(C)(=O)=O**

1: C1-C2-C3-O4 -61°; C2-C3-O4-C5 -159°; C3-O4-C5-N6 169°; C10-C11-C12-O13 180°; C11-C12-O13-H34 1°; hydrogen bond O13-H···N14 1.99 Å, 0.00
2: C1-C2-C3-O4 -46°; C2-C3-O4-C5 -153°; C3-O4-C5-N6 175°; C10-C11-C12-O13 -180°; C11-C12-O13-H34 0°; hydrogen bond O13-H···N14 1.98 Å, 1.25
3: C1-C2-C3-O4 63°; C2-C3-O4-C5 101°; C3-O4-C5-N6 180°; C10-C11-C12-O13 177°; C11-C12-O13-H34 5°; hydrogen bond O13-H···N14 1.99 Å, 1.77
4: C1-C2-C3-O4 64°; C2-C3-O4-C5 -177°; C3-O4-C5-N6 -1°; C10-C11-C12-O13 -179°; C11-C12-O13-H34 -1°; hydrogen bond O13-H···N14 1.99 Å, 2.46